Geometry and vibrations, computed (isolated molecules, Å, at the energy minimum):

CC(=O)CCC#CCC(=O)O, C8H10O3:

21
CC(=O)CCC#CCC(=O)O C8H10O3
C 2.434 -1.201 0.790
C 0.394 0.837 -1.246
O 3.614 -1.642 1.268
H 3.316 -0.508 -1.002
H -2.757 -1.136 1.147
C -1.978 -0.415 1.396
H -1.879 -0.599 -1.209
C 1.425 0.412 -0.791
H -0.986 1.158 -2.795
C 2.663 -0.105 -0.226
C -2.024 0.465 -1.028
H -2.083 -0.086 2.425
C -2.049 0.759 0.465
H -1.061 2.330 -1.481
H 3.230 0.685 0.269
H -1.016 -0.913 1.255
O 1.376 -1.641 1.146
H -2.995 0.754 -1.435
H 3.408 -2.332 1.911
C -0.921 1.275 -1.714
O -2.108 1.904 0.856

Vibrational wavenumbers, cm⁻¹: 25, 33, 42, 71, 73, 152, 192, 205, 257, 347, 358, 378, 403, 502, 518, 524, 616, 639, 650, 761, 777, 870, 886, 958, 964, 982, 1048, 1074, 1159, 1170, 1188, 1230, 1238, 1246, 1314, 1361, 1375, 1404, 1415, 1456, 1474, 1480, 1484, 1488, 1774, 1826, 2329, 3034, 3053, 3057, 3062, 3095, 3104, 3106, 3116, 3161, 3777
Zero-point energy: 438 kJ/mol
Entropy at 298.15 K (vibrations below 60 cm^-1 counted as 60): 464.8 J/(mol K)
Rotational constants (GHz): 1.842, 0.570, 0.479

CC(=O)CCC#CN, C6H9NO:

17
CC(=O)CCC#CN C6H9NO
H 1.901 4.003 1.780
C 0.895 -0.232 0.498
C -0.440 -0.402 -0.217
H -2.342 -3.176 -1.120
N 1.846 3.670 0.831
C -0.845 -1.850 -0.373
O -0.152 -2.754 0.041
H 0.842 -0.703 1.479
C -2.155 -2.108 -1.071
H 2.672 3.935 0.317
H 1.670 -0.771 -0.047
H -2.967 -1.613 -0.538
H -0.406 0.056 -1.209
C 1.569 2.338 0.746
H -2.129 -1.689 -2.077
H -1.233 0.123 0.320
C 1.274 1.174 0.641

Vibrational wavenumbers, cm⁻¹: 26, 60, 63, 71, 107, 202, 218, 317, 377, 393, 467, 473, 585, 690, 739, 785, 868, 924, 960, 1080, 1082, 1191, 1199, 1216, 1247, 1319, 1322, 1393, 1412, 1459, 1475, 1481, 1487, 1651, 1772, 2338, 3037, 3046, 3063, 3073, 3104, 3116, 3164, 3546, 3637
Zero-point energy: 366 kJ/mol
Entropy at 298.15 K (vibrations below 60 cm^-1 counted as 60): 421.7 J/(mol K)
Rotational constants (GHz): 7.280, 0.694, 0.643

CC(=O)NC#CCC(=O)O, C6H7NO3:

17
CC(=O)NC#CCC(=O)O C6H7NO3
H -1.422 1.572 -2.703
C -0.826 1.265 -1.852
N 0.452 2.273 -0.027
H 1.880 -1.863 1.229
H -0.003 0.632 -2.182
C -0.288 2.495 -1.183
C -0.163 -2.310 0.919
C 0.811 -0.051 0.958
H 0.806 3.099 0.427
O -0.449 3.627 -1.581
H -0.741 -4.081 1.035
H -1.420 0.672 -1.158
C 0.660 1.060 0.522
H 0.837 -1.426 2.559
C 0.919 -1.408 1.472
O -1.025 -2.000 0.146
O -0.029 -3.554 1.419

Vibrational wavenumbers, cm⁻¹: 21, 40, 45, 83, 128, 144, 207, 324, 376, 399, 415, 488, 516, 517, 578, 598, 648, 662, 816, 869, 928, 962, 1032, 1059, 1158, 1234, 1256, 1306, 1330, 1411, 1414, 1457, 1468, 1471, 1486, 1785, 1829, 2356, 3056, 3058, 3094, 3128, 3182, 3614, 3775
Zero-point energy: 333 kJ/mol
Entropy at 298.15 K (vibrations below 60 cm^-1 counted as 60): 438.3 J/(mol K)
Rotational constants (GHz): 3.665, 0.552, 0.486